Calculated bond strengths of CC(=O)Oc1ccccc1C(=O)O (gas phase, 298.15 K, ±0.6 kcal/mol)

bond: radicals formed, bond dissociation enthalpy (kcal/mol)
C-H: CC(=O)Oc1[c]cccc1C(=O)O + [H] (hydrogen atom), 115.1
C-H: CC(=O)Oc1cc[c]cc1C(=O)O + [H] (hydrogen atom), 113.7
C-H: CC(=O)Oc1ccc[c]c1C(=O)O + [H] (hydrogen atom), 113.6
C-H: CC(=O)Oc1c[c]ccc1C(=O)O + [H] (hydrogen atom), 113.0
O-H: CC(=O)Oc1ccccc1C([O])=O + [H] (hydrogen atom), 109.4
C-O: CC(=O)Oc1ccccc1[C]=O + [OH] (hydroxyl radical), 108.6
C-C: CC(=O)Oc1[c]cccc1 + O=[C]O, 106.7
C-O: CC([O])=O + O=C(O)c1[c]cccc1, 99.6
C-H: [CH2]C(=O)Oc1ccccc1C(=O)O + [H] (hydrogen atom), 99.3
C-C: [CH3] (methyl radical) + O=[C]Oc1ccccc1C(=O)O, 96.0
C-O: C[C]=O (acetyl radical) + [O]c1ccccc1C(=O)O, 74.3